Enthalpies of isomers (computed, gas phase, 298.15 K):

**C10H5ClF3N (±0.03 eV)**

isomer,relative enthalpy (eV)
FC(F)(F)c1ccc2ccc(Cl)cc2n1,0.138
FC(F)(F)c1cc2ccccc2c(Cl)n1,0.070
FC(F)(F)c1ccc2ccc(Cl)nc2c1,0.000

**C16H18N2OS (±0.04 eV)**

isomer,relative enthalpy (eV)
O/N=C/[C@@]1(NCc2cccc3ccccc23)CCSC1,2.748
Cc1ccc2ccc(O[C@@H]3CN[C@@H]4CC[C@@H]43)nc2c1S,1.710
O=C(C[C@@H]1CCCSCC1)c1ccc2cnccc2n1,1.242
O=C(Nc1ccc2c[nH]cc2c1)[C@@]12CCC[C@@H]1CCS2,0.642
O=C(Nc1ccc2ccccc2c1)NC1CCSCC1,0.020
O=C(Nc1ccc2ccccc2c1)N[C@@H]1CCCSC1,0.000

**C3H3F3N4O2S (±0.02 eV)**

isomer,relative enthalpy (eV)
CS(=O)(=O)c1nnnn1C(F)(F)F,1.584
NS(=O)(=O)c1nnc(C(F)(F)F)[nH]1,0.080
O=S(=O)(NC(F)(F)F)c1nc[nH]n1,0.000

**C5H3ClFN (±0.016 eV)**

isomer,relative enthalpy (eV)
Fc1cccnc1Cl,0.178
Fc1ncccc1Cl,0.000

**C4H7NOS (±0.014 eV)**

isomer,relative enthalpy (eV)
S[C@@H]1C[N@@]1[C@@H]1CO1,2.599
N=C(S)C[C@@H]1CO1,1.486
CS/C=N/C(C)=O,0.219
CC(=O)NCC=S,0.180
CS/C=C/C(N)=O,0.000

**C4H6F3NO (±0.008 eV)**

isomer,relative enthalpy (eV)
OC[N@@]1C[C@H]1C(F)(F)F,0.148
OC[N@@]1C[C@@H]1C(F)(F)F,0.000

**C9H15NO3 (±0.01 eV)**

isomer,relative enthalpy (eV)
CC(=O)N[C@H]1[C@@H](C(C)=O)CC[C@@H]1O,0.050
CC(=O)N[C@@H]1[C@@H](C(C)=O)CC[C@@H]1O,0.045
CC(=O)N[C@@H]1[C@@H](O)CC[C@H]1C(C)=O,0.015
CC(=O)N[C@@H]1[C@H](O)CC[C@@H]1C(C)=O,0.000

**C11H14N2O2S (±0.011 eV)**

isomer,relative enthalpy (eV)
COc1ccc([C@@](N)(C#N)C[S@](C)=O)cc1,0.037
COc1ccc([C@@](N)(C#N)C[S@@](C)=O)cc1,0.000